Reaction energies (calculated, gas phase, 298.15 K, ±0.8 kcal/mol)

reaction	ΔH (kcal/mol)
NCC1COC(Cc2ccccc2)C1 + C -> CC1CC(CN)CO1 + Cc1ccccc1	3.4
NCC1COC(Cc2ccccc2)C1 + ClCl -> NCC1COC(Cc2ccccc2)C1Cl + Cl	-29.6
NCC1COC(Cc2ccccc2)C1 + ClCl -> NC(Cl)C1COC(Cc2ccccc2)C1 + Cl	-36.1
NCC1COC(Cc2ccccc2)C1 + O[N+](=O)[O-] -> NCC1COC(Cc2ccc([N+](=O)[O-])cc2)C1 + O	-30.9
NCC1COC(Cc2ccccc2)C1 + ClCl -> NCC1COC(Cc2ccccc2Cl)C1 + Cl	-29.3
NCC1COC(Cc2ccccc2)C1 + ClCl -> NCC1COC(Cc2ccc(Cl)cc2)C1 + Cl	-29.2
NCC1COC(Cc2ccccc2)C1 + O[N+](=O)[O-] -> NCC1COC(Cc2ccccc2[N+](=O)[O-])C1 + O	-28.0
NCC1COC(Cc2ccccc2)C1 + C -> CC1COC(Cc2ccccc2)C1 + CN	4.6